Conformers (calculated, isolated molecules, atoms numbered as in the SMILES, hydrogens last, from a machine-learned potential, ±0.4 kJ/mol)

ClBCc1ccc(Cl)cc1

| conformer | shape | ΔE (kJ/mol) |
| --- | --- | --- |
| 1 | Cl1-B2-C3-C4 96°; B2-C3-C4-C5 88° | 0.0 |
| 2 | Cl1-B2-C3-C4 0°; B2-C3-C4-C5 89° | 0.5 |
| 3 | Cl1-B2-C3-C4 -179°; B2-C3-C4-C5 -89° | 2.8 |

CC(C)(N)c1ccc2c(NO)cccc2c1

| conformer | shape | ΔE (kJ/mol) |
| --- | --- | --- |
| 1 | C1-C2-N4-H23 62°; C1-C2-C5-C6 69°; C8-C9-N10-O11 166°; C9-N10-O11-H28 122° | 0.0 |
| 2 | C1-C2-N4-H23 -179°; C1-C2-C5-C6 60°; C8-C9-N10-O11 -168°; C9-N10-O11-H28 -121° | 0.2 |
| 3 | C1-C2-N4-H23 180°; C1-C2-C5-C6 3°; C8-C9-N10-O11 168°; C9-N10-O11-H28 121° | 6.0 |
| 4 | C1-C2-N4-H23 60°; C1-C2-C5-C6 -170°; C8-C9-N10-O11 74°; C9-N10-O11-H28 -128° | 6.8 |
| 5 | C1-C2-N4-H23 64°; C1-C2-C5-C6 176°; C8-C9-N10-O11 167°; C9-N10-O11-H28 121° | 7.7 |

C=C/C=C/C=C/C=C\CC(C)=O

| conformer | shape | ΔE (kJ/mol) |
| --- | --- | --- |
| 1 | C1-C2-C3-C4 180°; C3-C4-C5-C6 180°; C5-C6-C7-C8 179°; C7-C8-C9-C10 -105°; C8-C9-C10-C11 82° | 0.0 |
| 2 | C1-C2-C3-C4 -180°; C3-C4-C5-C6 180°; C5-C6-C7-C8 -179°; C7-C8-C9-C10 -74°; C8-C9-C10-C11 -66° | 0.6 |
| 3 | C1-C2-C3-C4 -179°; C3-C4-C5-C6 180°; C5-C6-C7-C8 -35°; C7-C8-C9-C10 100°; C8-C9-C10-C11 72° | 10.2 |
| 4 | C1-C2-C3-C4 -179°; C3-C4-C5-C6 -18°; C5-C6-C7-C8 -179°; C7-C8-C9-C10 73°; C8-C9-C10-C11 69° | 12.0 |
| 5 | C1-C2-C3-C4 25°; C3-C4-C5-C6 179°; C5-C6-C7-C8 178°; C7-C8-C9-C10 76°; C8-C9-C10-C11 65° | 13.8 |

C=C(C)c1cccc(C2CCC2)c1

| conformer | shape | ΔE (kJ/mol) |
| --- | --- | --- |
| 1 | C1-C2-C4-C5 -28°; C7-C8-C9-C10 124° | 0.0 |
| 2 | C1-C2-C4-C5 152°; C7-C8-C9-C10 -54° | 0.1 |
| 3 | C1-C2-C4-C5 149°; C7-C8-C9-C10 -130° | 0.1 |
| 4 | C1-C2-C4-C5 29°; C7-C8-C9-C10 -53° | 0.2 |
| 5 | C1-C2-C4-C5 28°; C7-C8-C9-C10 41° | 0.5 |